Enthalpies of isomers, computed (gas phase, 298.15 K)

C6H9BO (±0.4 kcal/mol):

isomer: relative enthalpy (kcal/mol)
CBCc1ccco1: 0.0
CC#CBCC(C)=O: 14.4
C#CBCCC(C)=O: 21.4
C#CCBCC(C)=O: 26.2
C#CCCBC(C)=O: 36.0
C#CCCB[C@H]1CO1: 60.6

C8H13NO2 (±0.5 kcal/mol):

O=C(O)[C@H]1C[C@H]2CCCN[C@H]21: 0.0
C#CCOC(=O)NCC(C)C: 24.3
COC(=O)C/C=N/CC1CC1: 25.9

C13H13NO2 (±0.3 kcal/mol):

C=C[C@H](C#N)OC/C=C\Oc1ccccc1: 0.0
C=C[C@H](C#N)OC/C=C/Oc1ccccc1: 1.3

C12H14ClFN2O3 (±0.8 kcal/mol):

CCOC(=O)c1c(NC)cc(Cl)c(C(=O)CN)c1F: 0.0
COC(=O)c1ccc(F)cc1NC[C@H]1C[C@@]1(Cl)NO: 45.2

C7H11BrClN3O2 (±0.2 kcal/mol):

NC(=O)[C@H]1C[C@H](Cl)C[C@](Br)(/C=N/O)N1: 0.0
NC(=O)[C@H]1C[C@H](Cl)C[C@](Br)(/C=N\O)N1: 2.2
NC(=O)[C@H]1C[C@@H](Cl)C[C@](Br)(/C=N/O)N1: 2.6
NC(=O)[C@H]1C[C@H](Cl)C[C@@](Br)(/C=N\O)N1: 5.3

C5H10BBrO2 (±0.19 kcal/mol):

OB(O)[C@H]1CC[C@@H](Br)C1: 0.0
OB(O)[C@H]1CC[C@H](Br)C1: 1.5

C9H9NO3S (±0.2 kcal/mol):

O=C1[C@H](c2cccs2)CC[C@H]1[N+](=O)[O-]: 0.0
O=C1[C@@H]([N+](=O)[O-])CC[C@H]1c1cccs1: 0.2

C9H13F (±0.2 kcal/mol):

F/C(=C\C1CCC1)C1CC1: 0.0
F/C(=C/C1CCC1)C1CC1: 1.3